Conformers (calculated, gas phase, atoms numbered as in the SMILES, hydrogens last, ±0.1 kcal/mol)

**CC[C@]1(NC(=O)c2cscn2)CCC[C@H](NO)C1**

| conformer | shape | relative energy (kcal/mol) |
| --- | --- | --- |
| 1 | C1-C2-C3-N4 -57°; C2-C3-N4-C5 -62°; C3-N4-C5-O6 -3°; N4-C5-C7-C8 178°; C14-C15-N16-O17 -178°; C2 on C3 equatorial; N4 on C3 axial; N16 on C15 equatorial; hydrogen bond N4-H···N11 2.23 Å | 0.00 |
| 2 | C1-C2-C3-N4 -55°; C2-C3-N4-C5 -60°; C3-N4-C5-O6 -2°; N4-C5-C7-C8 -180°; C14-C15-N16-O17 56°; C2 on C3 equatorial; N4 on C3 axial; N16 on C15 equatorial; hydrogen bond N4-H···N11 2.22 Å | 0.19 |
| 3 | C1-C2-C3-N4 178°; C2-C3-N4-C5 -66°; C3-N4-C5-O6 0°; N4-C5-C7-C8 -179°; C14-C15-N16-O17 74°; C2 on C3 equatorial; N4 on C3 axial; N16 on C15 equatorial; hydrogen bond N4-H···N11 2.22 Å | 0.95 |
| 4 | C1-C2-C3-N4 177°; C2-C3-N4-C5 -66°; C3-N4-C5-O6 -3°; N4-C5-C7-C8 180°; C14-C15-N16-O17 -55°; C2 on C3 equatorial; N4 on C3 axial; N16 on C15 equatorial; hydrogen bond N4-H···N11 2.22 Å | 1.32 |
| 5 | C1-C2-C3-N4 -64°; C2-C3-N4-C5 172°; C3-N4-C5-O6 1°; N4-C5-C7-C8 -179°; C14-C15-N16-O17 -177°; C2 on C3 equatorial; N4 on C3 axial; N16 on C15 equatorial; hydrogen bond N4-H···N11 2.17 Å | 5.32 |

**CC[C@]1(NC(=O)c2cscn2)CCC[C@@H](NO)C1**

| conformer | shape | relative energy (kcal/mol) |
| --- | --- | --- |
| 1 | C1-C2-C3-N4 61°; C2-C3-N4-C5 -96°; C3-N4-C5-O6 14°; N4-C5-C7-C8 -171°; C14-C15-N16-O17 179°; C2 on C3 equatorial; N4 on C3 axial; N16 on C15 axial; hydrogen bond N4-H···N11 2.23 Å; hydrogen bond O17-H···N11 2.06 Å | 0.00 |
| 2 | C1-C2-C3-N4 -177°; C2-C3-N4-C5 -51°; C3-N4-C5-O6 2°; N4-C5-C7-C8 176°; C14-C15-N16-O17 -173°; C2 on C3 equatorial; N4 on C3 axial; N16 on C15 axial | 0.06 |
| 3 | C1-C2-C3-N4 -67°; C2-C3-N4-C5 -180°; C3-N4-C5-O6 1°; N4-C5-C7-C8 -180°; C14-C15-N16-O17 -55°; C2 on C3 axial; N4 on C3 equatorial; N16 on C15 equatorial; hydrogen bond N4-H···N11 2.22 Å | 1.60 |
| 4 | C1-C2-C3-N4 58°; C2-C3-N4-C5 59°; C3-N4-C5-O6 2°; N4-C5-C7-C8 -178°; C14-C15-N16-O17 179°; C2 on C3 axial; N4 on C3 equatorial; N16 on C15 equatorial | 1.99 |
| 5 | C1-C2-C3-N4 60°; C2-C3-N4-C5 -86°; C3-N4-C5-O6 -4°; N4-C5-C7-C8 179°; C14-C15-N16-O17 -61°; C2 on C3 equatorial; N4 on C3 axial; N16 on C15 axial; hydrogen bond N4-H···N11 2.20 Å | 2.41 |

**CN(C)C/C=C\CCl**

| conformer | shape | relative energy (kcal/mol) |
| --- | --- | --- |
| 1 | C1-N2-C4-C5 69°; N2-C4-C5-C6 -123°; C5-C6-C7-Cl8 112° | 0.00 |
| 2 | C1-N2-C4-C5 175°; N2-C4-C5-C6 -67°; C5-C6-C7-Cl8 -117° | 0.56 |
| 3 | C1-N2-C4-C5 65°; N2-C4-C5-C6 64°; C5-C6-C7-Cl8 125° | 0.58 |
| 4 | C1-N2-C4-C5 66°; N2-C4-C5-C6 33°; C5-C6-C7-Cl8 -118° | 0.62 |
| 5 | C1-N2-C4-C5 65°; N2-C4-C5-C6 -106°; C5-C6-C7-Cl8 116° | 1.44 |